Distorted molecules, calculated positions (bohr) and forces (hartree/bohr, ±0.00018). Atoms in the order of the SMILES, hydrogens last

**N#CC[C@@](N)(O)Br**

Energy above the relaxed shape: 0.0457 hartree

12
positions, forces
N 2.683 -4.537 1.642 0.1124 -0.1830 -0.0275
C 1.573 -2.858 2.003 -0.1002 0.1899 0.0039
C 0.490 -0.309 1.782 -0.0238 -0.0275 0.0635
C -0.258 0.560 -0.758 -0.0143 -0.0740 0.0002
N -1.046 2.899 -0.799 -0.1047 0.0905 0.0406
O 1.427 0.301 -2.528 0.0547 -0.0153 -0.0429
Br -3.136 -2.108 -1.832 -0.0056 0.0005 0.0023
H -1.114 -0.447 3.192 0.0111 0.0168 -0.0208
H 1.827 1.061 2.445 0.0098 0.0057 0.0082
H -2.872 3.190 0.200 0.0588 -0.0128 -0.0158
H -1.582 3.522 -2.501 0.0114 -0.0009 -0.0173
H 2.160 -1.387 -2.650 -0.0095 0.0101 0.0056

**C=C[C@@H](CF)S/C=C\NC(C)=O**

Energy above the relaxed shape: 0.2092 hartree

24
positions, forces
C 2.633 -3.195 2.291 0.1702 0.0015 0.1143
C 0.698 -3.161 0.959 -0.1117 0.1082 0.1424
C 0.524 -3.578 -1.383 -0.0658 -0.0993 -0.2457
C -2.037 -5.254 -2.108 0.0410 -0.0093 0.1092
F -1.700 -7.587 -0.672 -0.0100 0.0148 0.0017
S 0.235 -1.411 -3.902 -0.0084 0.0535 0.0030
C -2.322 0.374 -2.701 -0.0682 -0.1054 -0.1305
C -2.305 2.197 -1.238 -0.0597 0.0935 0.0822
N -0.320 2.880 0.109 0.1103 0.0357 0.0065
C -0.373 5.135 1.421 -0.0843 0.0507 0.0247
C 2.038 6.207 2.297 0.0550 -0.1070 0.0890
O -2.484 6.280 2.024 0.0825 -0.0517 -0.0289
H 4.775 -3.802 1.645 -0.0627 0.0084 0.0097
H 2.729 -2.428 4.354 -0.0073 -0.0165 -0.0410
H -1.056 -1.945 1.654 0.0317 -0.0334 -0.0004
H 2.091 -4.459 -2.339 0.0113 -0.0255 0.0106
H -1.803 -6.040 -3.822 -0.0076 -0.0049 -0.0697
H -3.842 -4.428 -1.349 0.0209 -0.0033 -0.0201
H -4.343 0.086 -3.544 0.0436 -0.0037 0.0081
H -4.068 3.283 -0.701 0.0231 -0.0150 -0.0085
H 1.564 2.358 -0.702 -0.0573 0.0120 0.0281
H 2.156 6.525 4.471 -0.0145 0.0042 -0.0417
H 3.761 4.544 2.245 -0.0489 0.0299 -0.0010
H 3.125 7.454 1.379 0.0168 0.0628 -0.0419